Calculated enthalpies of isomers (isolated molecules, 298.15 K):

**C9H13ClN2O4 (±1.1 kJ/mol)**

isomer,enthalpy above the lowest of these (kJ/mol)
CO[C@@H]1C[C@@](O)(Cl)CC[C@@H](C#N)[C@H]1[N+](=O)[O-],0
CO[C@@H]1C[C@@](O)(Cl)CC[C@H](C#N)[C@H]1[N+](=O)[O-],9
CO[C@@H]1C[C@@](O)(Cl)CC[C@@H](C#N)[C@@H]1[N+](=O)[O-],14
CO[C@@H]1C[C@](O)(Cl)CC[C@@H](C#N)[C@@H]1[N+](=O)[O-],14

**C12H13NO2S (±1.1 kJ/mol)**

isomer,enthalpy above the lowest of these (kJ/mol)
CS(=O)(=O)/C=C/C=C/C=C/c1ccncc1,0
CS(=O)(=O)/C=C/C=C\C=C\c1ccncc1,6
CS(=O)(=O)/C=C/C=C/C=C\c1ccncc1,11
CS(=O)(=O)/C=C/C=C\C=C/c1ccncc1,17

**C13H12ClNO (±3 kJ/mol)**

isomer,enthalpy above the lowest of these (kJ/mol)
C/N=C(/Cc1ccc(Cl)cc1)c1ccco1,0
C=CO[C@@H](/C=C/c1ccc(Cl)cc1)CC#N,49
C=C(CO/C=C\CCl)c1ccc(C#N)cc1,53

**C4H4F2N4O (±2 kJ/mol)**

isomer,enthalpy above the lowest of these (kJ/mol)
O/N=C/c1nn[nH]c1C(F)F,0
ONc1ncnnc1C(F)F,14
O/N=C\n1cc(C(F)F)nn1,23

**C6H11N3O2Si (±0.9 kJ/mol)**

isomer,enthalpy above the lowest of these (kJ/mol)
C[Si](C)(C)O/N=C\c1conn1,0
C[Si](C)(C)O/N=C/c1conn1,10

**C11H16N4O2S (±3 kJ/mol)**

isomer,enthalpy above the lowest of these (kJ/mol)
NS(=O)(=O)[C@@H]1c2nccnc2CC[C@@H]2CCN[C@H]21,0
O=S(=O)(N[C@@]12CNC[C@@H]1CCN2)c1cccnc1,62
CC[C@@H](O)[C@H](N[C@H]1NCCO1)c1cnsc1C#N,83
NS(=O)(=O)[C@@H]1CCC[C@H](/N=N/c2cccnc2)C1,85
CO[C@@]12CCCN[C@@]1(C(C)=O)NCc1snnc12,127
C1C[C@@H]2N[C@@H](OCn3nnc4c3CCS4)O[C@@H]2C1,150
C=Cc1cc2c(s1)N[C@@](NO)(N(CN)C(C)=O)C2,185
O=S(=O)(Nc1ccnnc1)[C@@]12CCNC[C@@H]1CC2,190
CC(C)[C@@]1(/C(C=O)=N/c2nnns2)CCCCO1,217
CN[C@@]1(Sc2cncc([N+](=O)[O-])c2)CCCNC1,290
ON[C@@H]1CCc2nnoc2[C@@H]1/N=C/[C@H]1CCCS1,315
C=Cc1nsc2c1[C@@H](C[N+](=O)[O-])[C@]2(NC)N(C)C,485

**C7H14S (±1.5 kJ/mol)**

isomer,enthalpy above the lowest of these (kJ/mol)
CS[C@@H]1CCC[C@H]1C,0
C=CCCCCSC,72

**C5H10O2 (±1.4 kJ/mol)**

isomer,enthalpy above the lowest of these (kJ/mol)
C[C@@H]1CO[C@@H](O)C1,0
C[C@@H](C=O)CCO,26
C=C[C@@](C)(O)OC,71
OCCC1COC1,131
CO/C=C/COC,150
CC(C)(C)/C=[O+]\[O-],384